**Geometry and vibrations of CN[C@@]12CC[C@H](OC)C[C@@H]1C[C@@H](C)C[C@H]2C(=O)OC, C15H27NO3, calculated (gas phase, Å, at the energy minimum)**

46
CN[C@@]12CC[C@H](OC)C[C@@H]1C[C@@H](C)C[C@H]2C(=O)OC C15H27NO3
H -0.6290 -1.0615 0.7486
H -0.0794 2.4671 1.2291
C -2.8927 -0.3214 3.6999
H 0.2928 -1.8152 -1.0344
H -0.9885 1.9339 -1.5139
H 1.7124 -2.0413 0.6751
C 1.0290 -0.4796 1.9604
C 1.1378 3.0844 -0.2840
C -1.7680 -0.0556 -1.5578
H 2.8393 0.7453 0.2469
H 2.0977 2.7786 -0.7005
H -0.4424 0.1417 -3.2320
C 0.0538 0.8539 0.0179
H -3.0547 -1.2840 -3.6968
H 1.3117 3.9893 0.2948
H 1.3755 0.9652 -1.6510
C 3.3713 -1.3639 1.8338
H 3.0823 -0.6429 -0.8101
H -2.4150 0.2376 4.5005
H 3.1843 -2.0348 2.6728
H -1.9841 1.5554 -0.1255
H -2.6456 0.2505 -2.1288
O -1.1113 -1.8002 -3.1496
C 1.1060 0.2079 -0.9080
H 4.1298 -1.8204 1.1972
C -1.2968 0.3536 2.1318
N 0.6200 2.0690 0.6166
C -0.2415 -0.1331 1.1687
H -3.6789 0.2877 3.2619
H -3.2939 -1.2572 4.0709
H 0.7759 -1.1823 2.7570
H -2.0904 -0.8487 -0.8783
C -0.6980 -0.6214 -2.4802
H 1.4192 0.4305 2.4185
H 0.4783 3.3468 -1.1202
C -1.2223 1.1471 -0.7919
O -1.9303 -0.6846 2.7041
C 2.0947 -1.0875 1.0537
O -1.5519 1.5011 2.4132
C -2.0960 -1.5754 -4.1318
C 0.5454 -0.9809 -1.6916
H 3.7812 -0.4337 2.2314
H 1.3086 -1.3477 -2.3803
C 2.3693 -0.1655 -0.1319
H -1.7792 -0.7984 -4.8354
H -2.2265 -2.5095 -4.6707

Frequencies (harmonic, cm-1): 26, 51, 77, 83, 101, 115, 124, 158, 170, 179, 188, 205, 218, 225, 241, 250, 257, 286, 299, 310, 320, 334, 378, 394, 421, 430, 454, 475, 486, 535, 574, 606, 651, 712, 745, 760, 793, 828, 853, 863, 891, 926, 929, 938, 971, 984, 993, 1006, 1038, 1043, 1058, 1065, 1078, 1111, 1119, 1132, 1139, 1150, 1160, 1164, 1173, 1184, 1185, 1192, 1201, 1211, 1216, 1226, 1232, 1241, 1278, 1290, 1292, 1312, 1316, 1330, 1349, 1350, 1368, 1370, 1391, 1396, 1402, 1407, 1409, 1412, 1416, 1464, 1475, 1478, 1479, 1491, 1495, 1496, 1498, 1502, 1504, 1504, 1506, 1508, 1514, 1515, 1520, 1536, 1776, 2946, 2979, 2997, 3010, 3018, 3025, 3028, 3034, 3035, 3039, 3044, 3058, 3064, 3066, 3071, 3077, 3081, 3086, 3090, 3097, 3102, 3105, 3115, 3134, 3146, 3179, 3540
Zero-point energy: 259.7 kcal/mol
Entropy at 298.15 K (vibrations below 60 cm^-1 counted as 60): 595.4 J/(mol K)
Rotational constants (GHz): 0.416, 0.297, 0.245